**Computed reaction thermochemistry (gas phase, 298.15 K, ±3 kJ/mol)**

{"reaction": "CS(=O)c1ccc(O)s1 + chlorine, ClCl -> CS(=O)c1cc(Cl)c(O)s1 + hydrogen chloride, Cl", "reaction_enthalpy_kj_per_mol": -120, "delta_g_kj_per_mol": -118}
{"reaction": "CS(=O)c1ccc(O)s1 + nitric acid, O[N+](=O)[O-] -> CS(=O)c1cc([N+](=O)[O-])c(O)s1 + water, O", "reaction_enthalpy_kj_per_mol": -146, "delta_g_kj_per_mol": -136}
{"reaction": "CS(=O)c1ccc(O)s1 + nitric acid, O[N+](=O)[O-] -> CS(=O)c1sc(O)cc1[N+](=O)[O-] + water, O", "reaction_enthalpy_kj_per_mol": -122, "delta_g_kj_per_mol": -114}
{"reaction": "CS(=O)c1ccc(O)s1 + chlorine, ClCl -> CS(=O)c1sc(O)cc1Cl + hydrogen chloride, Cl", "reaction_enthalpy_kj_per_mol": -116, "delta_g_kj_per_mol": -114}
{"reaction": "CSc1ccc(S)s1 + nitric acid, O[N+](=O)[O-] -> CSc1sc(S)cc1[N+](=O)[O-] + water, O", "reaction_enthalpy_kj_per_mol": -109, "delta_g_kj_per_mol": -101}
{"reaction": "CSc1ccc(S)s1 + chlorine, ClCl -> Sc1ccc(SCCl)s1 + hydrogen chloride, Cl", "reaction_enthalpy_kj_per_mol": -113, "delta_g_kj_per_mol": -109}
{"reaction": "CSc1ccc(S)s1 + chlorine, ClCl -> CSc1sc(S)cc1Cl + hydrogen chloride, Cl", "reaction_enthalpy_kj_per_mol": -116, "delta_g_kj_per_mol": -114}
{"reaction": "CSc1ccc(S)s1 + nitric acid, O[N+](=O)[O-] -> CSc1cc([N+](=O)[O-])c(S)s1 + water, O", "reaction_enthalpy_kj_per_mol": -118, "delta_g_kj_per_mol": -110}
{"reaction": "Cc1ccc(Br)s1 + hydrogen chloride, Cl -> Cc1ccc(Cl)s1 + hydrogen bromide, Br", "reaction_enthalpy_kj_per_mol": 7, "delta_g_kj_per_mol": 7}
{"reaction": "Cc1ccc(Br)s1 + chlorine, ClCl -> Cc1sc(Br)cc1Cl + hydrogen chloride, Cl", "reaction_enthalpy_kj_per_mol": -117, "delta_g_kj_per_mol": -117}
{"reaction": "Cc1ccc(Br)s1 + chlorine, ClCl -> ClCc1ccc(Br)s1 + hydrogen chloride, Cl", "reaction_enthalpy_kj_per_mol": -109, "delta_g_kj_per_mol": -107}
{"reaction": "Cc1ccc(Br)s1 + chlorine, ClCl -> Cc1cc(Cl)c(Br)s1 + hydrogen chloride, Cl", "reaction_enthalpy_kj_per_mol": -114, "delta_g_kj_per_mol": -113}
{"reaction": "Cc1ccc(C#N)s1 + nitric acid, O[N+](=O)[O-] -> Cc1cc([N+](=O)[O-])c(C#N)s1 + water, O", "reaction_enthalpy_kj_per_mol": -100, "delta_g_kj_per_mol": -94}
{"reaction": "Cc1ccc(C#N)s1 + nitric acid, O[N+](=O)[O-] -> Cc1sc(C#N)cc1[N+](=O)[O-] + water, O", "reaction_enthalpy_kj_per_mol": -112, "delta_g_kj_per_mol": -105}
{"reaction": "Cc1ccc(C#N)s1 + methane, C -> hydrogen cyanide, C#N + Cc1ccc(C)s1", "reaction_enthalpy_kj_per_mol": 34, "delta_g_kj_per_mol": 33}
{"reaction": "Cc1ccc(C#N)s1 + water, O -> Cc1ccc(C(N)=O)s1", "reaction_enthalpy_kj_per_mol": -78, "delta_g_kj_per_mol": -32}
{"reaction": "Cc1ccc(C(N)=O)s1 + chlorine, ClCl -> NC(=O)c1ccc(CCl)s1 + hydrogen chloride, Cl", "reaction_enthalpy_kj_per_mol": -108, "delta_g_kj_per_mol": -105}
{"reaction": "Cc1ccc(C(N)=O)s1 + chlorine, ClCl -> Cc1cc(Cl)c(C(N)=O)s1 + hydrogen chloride, Cl", "reaction_enthalpy_kj_per_mol": -120, "delta_g_kj_per_mol": -118}
{"reaction": "Cc1ccc(C(N)=O)s1 + nitric acid, O[N+](=O)[O-] -> Cc1cc([N+](=O)[O-])c(C(N)=O)s1 + water, O", "reaction_enthalpy_kj_per_mol": -113, "delta_g_kj_per_mol": -105}
{"reaction": "Cc1ccc(C(N)=O)s1 + water, O -> Cc1ccc(C(=O)O)s1 + ammonia, N", "reaction_enthalpy_kj_per_mol": 1, "delta_g_kj_per_mol": 2}
{"reaction": "Cc1ccc(Cl)s1 + nitric acid, O[N+](=O)[O-] -> Cc1cc([N+](=O)[O-])c(Cl)s1 + water, O", "reaction_enthalpy_kj_per_mol": -105, "delta_g_kj_per_mol": -100}
{"reaction": "Cc1ccc(Cl)s1 + chlorine, ClCl -> Cc1sc(Cl)cc1Cl + hydrogen chloride, Cl", "reaction_enthalpy_kj_per_mol": -117, "delta_g_kj_per_mol": -117}
{"reaction": "Cc1ccc(Cl)s1 + nitric acid, O[N+](=O)[O-] -> Cc1sc(Cl)cc1[N+](=O)[O-] + water, O", "reaction_enthalpy_kj_per_mol": -119, "delta_g_kj_per_mol": -112}
{"reaction": "Cc1ccc(Cl)s1 + chlorine, ClCl -> ClCc1ccc(Cl)s1 + hydrogen chloride, Cl", "reaction_enthalpy_kj_per_mol": -109, "delta_g_kj_per_mol": -107}